# Cube of single atoms of N, N18, calculated

Start (Å):
N 1.20 0.09 -0.02
N 2.58 -0.03 -0.04
N 2.70 1.22 -0.00
N 2.75 2.42 0.03
N 1.66 2.73 -0.02
N 0.44 2.78 0.00
N 0.01 1.86 0.09
N 0.04 -0.09 2.06
N 1.85 -0.02 2.75
N 2.77 0.51 2.77
N 2.73 1.72 2.80
N 2.37 2.76 2.81
N 1.13 2.73 2.71
N 0.15 2.59 2.85
N 0.08 1.22 2.56
N 2.69 -0.01 1.39
N 2.67 2.79 1.41
N 0.02 2.69 1.33

Relaxed: 9 N2
Energy released: 8317 kJ/mol, ±2%